Computed enthalpies of isomers of C8H14SSi (isolated molecules, 298.15 K, ±0.8 kJ/mol)

isomer: enthalpy above the lowest of these (kJ/mol)
C=C[C@H](S/C=C/[SiH3])C1CC1: 0
C=C[C@H](S/C=C\[SiH3])C1CC1: 5